A distorted molecule: calculated positions (Å), displacements from the relaxed shape (Å), forces (eV/Å, ±0.009) and work on the way back, half of force times distance (eV); atoms in the order of the SMILES, hydrogens last

COC(=O)[C@H]1C(=O)N[C@@H]1[S@@](C)=O

atom x y z dx dy dz Fx Fy Fz work
C1 0.143 0.961 3.240 -0.107 0.037 -0.123 6.511 0.389 0.767 0.388
O2 0.434 1.209 1.769 0.077 0.054 -0.182 -1.373 -3.246 5.025 0.598
C3 0.336 -0.043 1.166 0.066 -0.103 -0.033 -0.745 0.027 2.113 0.061
O4 0.070 -1.195 1.552 0.002 -0.145 -0.076 0.925 3.543 0.134 0.261
C5 0.472 0.398 -0.152 -0.009 0.007 0.095 1.528 -2.182 -6.133 0.306
C6 1.919 0.467 -0.817 -0.047 0.021 -0.108 -0.452 -2.515 0.888 0.064
O7 2.827 1.059 -0.375 -0.105 -0.024 0.033 1.952 1.216 -0.416 0.124
N8 1.730 -0.662 -1.689 -0.010 -0.094 -0.086 -4.689 5.623 5.527 0.478
C9 0.353 -0.786 -1.060 0.000 -0.004 0.174 0.442 3.088 -6.722 0.591
S10 -0.888 -0.391 -2.688 -0.087 0.074 -0.081 2.252 -7.250 2.406 0.464
C11 -2.268 -0.869 -1.725 0.005 -0.080 -0.096 0.144 4.541 3.759 0.362
O12 -0.794 0.982 -2.790 -0.031 -0.011 0.077 -0.188 6.876 -0.739 0.063
H13 0.983 0.240 3.767 -0.057 -0.015 0.076 -1.739 1.432 -1.912 0.034
H14 -0.710 0.517 3.521 0.005 0.034 -0.077 -3.521 -1.401 -0.150 0.027
H15 0.322 1.844 3.836 -0.031 -0.053 0.013 -0.304 0.695 -0.637 0.018
H16 -0.009 1.303 -0.454 0.045 0.016 0.104 -0.812 0.324 0.000 0.016
H17 2.339 -1.173 -2.166 -0.012 -0.140 0.087 2.907 -2.743 -2.307 -0.074
H18 0.066 -1.676 -0.775 -0.066 0.073 0.009 -1.122 -4.418 1.951 0.115
H19 -3.099 -0.625 -2.300 0.023 -0.048 -0.028 -1.827 0.211 -0.679 0.017
H20 -2.268 -0.032 -0.669 0.015 0.095 0.097 -0.146 -2.330 -3.156 0.265
H21 -2.297 -1.810 -1.287 -0.011 0.023 0.035 0.256 -1.878 0.284 0.018

Sum of the work: 4.195 eV. Energy above the relaxed shape: 4.487 eV